**Calculated heats of reaction (isolated molecules, 298.15 K, from a machine-learned potential, ±0.6 kcal/mol)**

{"reaction": "C=Cc1nc(CC)cs1 + hydrogen ([H][H]) = CCc1csc(CC)n1", "type": "hydrogenation of the C=C bond", "heat_of_reaction_kcal_per_mol": -28.3}
{"reaction": "C=Cc1nc(CC)cs1 + chlorine (ClCl) = C=Cc1nc(C(C)Cl)cs1 + hydrogen chloride (Cl)", "type": "chlorination of a saturated carbon", "heat_of_reaction_kcal_per_mol": -29.9}
{"reaction": "C=Cc1nc(CC)cs1 + water (O) = CCc1csc(C(C)O)n1", "type": "addition of water to the C=C bond", "heat_of_reaction_kcal_per_mol": -10.4}
{"reaction": "C=Cc1nc(CC)cs1 + nitric acid (O[N+](=O)[O-]) = C=Cc1nc(CC)c([N+](=O)[O-])s1 + water (O)", "type": "nitration of the aromatic ring with nitric acid", "heat_of_reaction_kcal_per_mol": -25.0}
{"reaction": "C=Cc1nc(CC)cs1 + hydrogen chloride (Cl) = CCc1csc(CCCl)n1", "type": "addition of hydrogen chloride to the C=C bond", "heat_of_reaction_kcal_per_mol": -12.6}
{"reaction": "C=Cc1nc(CC)cs1 + methane (C) = C=Cc1nc(C)cs1 + ethane (CC)", "type": "exchange of groups with methane", "heat_of_reaction_kcal_per_mol": 2.6}
{"reaction": "C=Cc1nc(CC)cs1 + hydrogen chloride (Cl) = CCc1csc(C(C)Cl)n1", "type": "addition of hydrogen chloride to the C=C bond", "heat_of_reaction_kcal_per_mol": -12.9}
{"reaction": "C=Cc1nc(CC)cs1 + methane (C) = ethylene (C=C) + CCc1csc(C)n1", "type": "exchange of groups with methane", "heat_of_reaction_kcal_per_mol": 6.9}
{"reaction": "C=Cc1nc(CN)cs1 + hydrogen bromide (Br) = CC(Br)c1nc(CN)cs1", "type": "addition of hydrogen bromide to the C=C bond", "heat_of_reaction_kcal_per_mol": -15.1}
{"reaction": "C=Cc1nc(CN)cs1 + chlorine (ClCl) = C=Cc1nc(C(N)Cl)cs1 + hydrogen chloride (Cl)", "type": "chlorination of a saturated carbon", "heat_of_reaction_kcal_per_mol": -33.8}
{"reaction": "C=Cc1nc(CN)cs1 + nitric acid (O[N+](=O)[O-]) = C=Cc1nc(CN)c([N+](=O)[O-])s1 + water (O)", "type": "nitration of the aromatic ring with nitric acid", "heat_of_reaction_kcal_per_mol": -23.8}
{"reaction": "C=Cc1nc(CN)cs1 + bromine (BrBr) = NCc1csc(C(Br)CBr)n1", "type": "addition of bromine to the C=C bond", "heat_of_reaction_kcal_per_mol": -25.1}
{"reaction": "C=Cc1nc(CN)cs1 + methane (C) = C=Cc1nc(C)cs1 + methylamine (CN)", "type": "exchange of groups with methane", "heat_of_reaction_kcal_per_mol": 4.3}
{"reaction": "C=Cc1nc(CN)cs1 + 1,3-butadiene (C=CC=C) = NCc1csc(C2CC=CCC2)n1", "type": "Diels-Alder reaction with 1,3-butadiene", "heat_of_reaction_kcal_per_mol": -38.2}
{"reaction": "C=Cc1nc(CN)cs1 + hydrogen bromide (Br) = NCc1csc(CCBr)n1", "type": "addition of hydrogen bromide to the C=C bond", "heat_of_reaction_kcal_per_mol": -14.9}
{"reaction": "C=Cc1nc(CN)cs1 + water (O) = CC(O)c1nc(CN)cs1", "type": "addition of water to the C=C bond", "heat_of_reaction_kcal_per_mol": -10.2}
{"reaction": "C=Cc1nc(CO)cs1 + methane (C) = ethylene (C=C) + Cc1nc(CO)cs1", "type": "exchange of groups with methane", "heat_of_reaction_kcal_per_mol": 6.7}
{"reaction": "C=Cc1nc(CO)cs1 + chlorine (ClCl) = C=Cc1nc(CO)c(Cl)s1 + hydrogen chloride (Cl)", "type": "chlorination of the aromatic ring", "heat_of_reaction_kcal_per_mol": -24.6}
{"reaction": "C=Cc1nc(CO)cs1 + methane (C) = C=Cc1nc(C)cs1 + methanol (CO)", "type": "exchange of groups with methane", "heat_of_reaction_kcal_per_mol": 4.8}
{"reaction": "C=Cc1nc(CO)cs1 + bromine (BrBr) = OCc1csc(C(Br)CBr)n1", "type": "addition of bromine to the C=C bond", "heat_of_reaction_kcal_per_mol": -24.8}
{"reaction": "C=Cc1nc(CO)cs1 + hydrogen chloride (Cl) = OCc1csc(CCCl)n1", "type": "addition of hydrogen chloride to the C=C bond", "heat_of_reaction_kcal_per_mol": -12.5}
{"reaction": "C=Cc1nc(CO)cs1 = C=Cc1nc(C=O)cs1 + hydrogen ([H][H])", "type": "loss of hydrogen from the alcohol", "heat_of_reaction_kcal_per_mol": 16.2}
{"reaction": "C=Cc1nc(CO)cs1 + hydrogen ([H][H]) = CCc1nc(CO)cs1", "type": "hydrogenation of the C=C bond", "heat_of_reaction_kcal_per_mol": -28.5}
{"reaction": "C=Cc1nc(CO)cs1 + water (O) = CC(O)c1nc(CO)cs1", "type": "addition of water to the C=C bond", "heat_of_reaction_kcal_per_mol": -9.9}